# Enthalpies of isomers (computed, isolated molecules, 298.15 K, from a machine-learned potential, ±0.2 kcal/mol)

## C12H11N3O2S

isomer: relative enthalpy (kcal/mol)
O/C(=C\c1nncs1)O[C@@H]1CNc2ccccc21: 0.0
O/C(=C/c1nncs1)O[C@@H]1CNc2ccccc21: 8.8

## C8H8FNO

F/C=C\OCc1ccncc1: 0.0
F/C=C/OCc1ccncc1: 0.5

## C13H17NO

c1cnc2c(c1)[C@@H]1OCCCCC[C@@H]1C2: 0.0
c1cnc2c(c1)[C@@H]1OCCCCC[C@H]1C2: 0.4